**Bond strengths (calculated, gas phase, 298.15 K, ±0.02 eV)**

CC(C)CC=CO:

bond: radicals formed, bond dissociation enthalpy (eV)
- C-H: CC(C)C[C]=CO + [H], 4.774
- C-H: CC(C)CC=[C]O + [H], 4.753
- C-O: [CH]=CCC(C)C + [OH], 4.740
- C-C: [CH2]C(C)C + [CH]=CO, 4.435
- C-H: [CH2]C(C)CC=CO + [H], 4.413
- C-H: C[C](C)CC=CO + [H], 4.227
- C-C: [CH3] + C[CH]CC=CO, 3.867
- C-H: CC(C)[CH]C=CO + [H], 3.659
- O-H: CC(C)CC=C[O] + [H], 3.556
- C-C: C[CH]C + [CH2]C=CO, 3.120

CC(CN)CCC=O:

- C-H: [CH2]C(CN)CCC=O + [H], 4.389
- N-H: CC(C[NH])CCC=O + [H], 4.332
- C-H: CC([CH]CC=O)CN + [H], 4.285
- C-H: C[C](CN)CCC=O + [H], 4.215
- C-H: CC([CH]N)CCC=O + [H], 4.033
- C-H: CC(CN)CC[C]=O + [H], 3.888
- C-H: CC(CN)C[CH]C=O + [H], 3.854
- C-C: [CH3] + NC[CH]CCC=O, 3.848
- C-C: C[CH]CN + [CH2]CC=O, 3.832
- C-N: [CH2]C(C)CCC=O + [NH2], 3.728
- C-C: [CH2]CC(C)CN + [CH]=O, 3.652
- C-C: [CH2]C(C)CN + [CH2]C=O, 3.598
- C-C: C[CH]CCC=O + [CH2]N, 3.508

CCCP(=O)(OC)OC:

- O-P: CCC[P](=O)OC + C[O], 4.747
- C-H: [CH2]CCP(=O)(OC)OC + [H], 4.415
- C-H: CC[CH]P(=O)(OC)OC + [H], 4.301
- C-H: [CH2]OP(=O)(CCC)OC + [H], 4.267
- C-H: C[CH]CP(=O)(OC)OC + [H], 4.229
- C-P: [CH2]CC + CO[P](=O)OC, 3.979
- C-O: CCCP([O])(=O)OC + [CH3], 3.885
- C-C: [CH2]C + [CH2]P(=O)(OC)OC, 3.877
- C-C: [CH3] + [CH2]CP(=O)(OC)OC, 3.864

CCC(Cl)C1CC1:

- C-H: CCC(Cl)C1[CH]C1 + [H], 4.724
- C-H: CCC(Cl)[C]1CC1 + [H], 4.591
- C-H: [CH2]CC(Cl)C1CC1 + [H], 4.410
- C-H: C[CH]C(Cl)C1CC1 + [H], 4.278
- C-C: CC[CH]Cl + [CH]1CC1, 4.244
- C-H: CC[C](Cl)C1CC1 + [H], 4.119
- C-C: [CH3] + [CH2]C(Cl)C1CC1, 3.903
- C-C: [CH2]C + Cl[CH]C1CC1, 3.731
- C-Cl: CC[CH]C1CC1 + [Cl], 3.656